# Tautomers, calculated (isolated molecules, 298.15 K, ±0.4 kcal/mol)

tautomer A: tautomer B; ΔH (A to B) (kcal/mol); ΔG (A to B) (kcal/mol); B at equilibrium (%)
N=C(O)N1CCC(S)C1: NC(=O)N1CCC(S)C1; -14.9; -15.0; >99
N=C(O)N1CCCC1: NC(=O)N1CCCC1; -14.8; -14.8; >99
NN1CCC(=CO)C1: NN1CCC(C=O)C1; -7.2; -7.4; >99
OC(O)=C1CCN(O)C1: O=C(O)C1CCN(O)C1; -25.5; -25.0; >99
OC=C1CCN(Cl)C1: O=CC1CCN(Cl)C1; -7.1; -7.3; >99
OC=C1CCN(O)C1: O=CC1CCN(O)C1; -8.1; -8.3; >99
[O-][N+](O)=C1CCNC1: O=[N+]([O-])C1CCNC1; -11.0; -10.9; >99
C#CC(N)=C(O)NC: C#CC(N)C(=O)NC; -12.9; -13.6; >99
C#CC(N)C(O)=NC: C#CC(N)C(=O)NC; -13.7; -14.0; >99
C#CC(=N)C(O)NC: C#CC(N)C(=O)NC; -19.7; -20.5; >99